Geometry, computed (isolated molecules, Å, at the energy minimum)

23
C9H8F4O2
H 0.938 -1.663 -0.681
C 0.994 -0.609 -0.413
C -1.844 -0.899 2.103
H 1.120 1.466 1.341
C 0.296 0.802 1.559
F 2.661 -0.225 -2.679
C -1.609 0.225 2.870
H 2.029 -0.369 -0.176
C -0.981 -1.166 1.044
H 0.575 2.074 -2.101
H -1.143 -2.048 0.437
C 0.095 -0.326 0.759
H -1.264 0.166 -1.151
C -0.553 1.084 2.620
F 1.022 -1.509 -3.219
H -2.676 -1.546 2.335
O 0.931 1.544 -1.381
C 0.588 0.213 -1.635
F 1.073 0.528 -3.926
H -0.407 1.950 3.249
O -0.758 0.078 -1.966
F -2.431 0.493 3.897
C 1.345 -0.263 -2.885

Structure: OC(O)(Cc1ccc(F)cc1)C(F)(F)F

27
C12H11FO2S
H 0.405 0.593 -1.706
H -2.137 1.353 0.922
H -1.378 -3.137 0.631
C -1.574 3.353 0.411
H -2.562 3.775 0.522
C 0.331 -2.260 -0.337
H -0.006 -5.392 0.777
C -0.371 -3.267 0.266
H 1.559 4.355 -0.415
S 1.899 -2.780 -0.803
F -0.755 5.472 -0.184
C -0.520 4.167 0.033
H -0.366 -0.372 1.543
C 0.371 -4.477 0.348
H 2.385 -5.107 -0.271
H 1.997 1.938 0.008
C 0.224 0.014 0.712
H 1.276 -0.149 0.943
C 1.622 -4.352 -0.186
H -1.725 -1.266 -1.470
O 0.549 -0.360 -1.668
C -0.040 1.478 0.497
C 0.995 2.332 0.114
C -1.325 2.007 0.639
O -1.508 -0.764 -0.678
C -0.111 -0.835 -0.523
C 0.764 3.685 -0.124

Structure: OC(O)(Cc1ccc(F)cc1)c1cccs1

23
C9H10F2O2
O 0.878 1.707 0.852
C -0.412 -0.979 -1.436
C 1.762 -2.333 -0.354
C 0.976 -1.513 0.451
C 0.370 -1.798 -2.241
F -2.465 2.214 1.774
C -0.938 0.084 0.790
C -0.497 1.540 0.646
C 1.459 -2.478 -1.702
H 2.604 -2.859 0.074
C -0.119 -0.831 -0.079
O -0.891 1.974 -0.620
H -0.706 2.217 2.714
H -0.826 -0.202 1.836
H 2.064 -3.118 -2.329
C -1.128 2.412 1.731
H -1.994 0.027 0.533
H -0.634 2.898 -0.699
H 0.131 -1.907 -3.289
H 1.209 -1.408 1.503
F -0.925 3.718 1.424
H -1.250 -0.443 -1.858
H 1.333 1.078 0.281

Structure: OC(O)(Cc1ccccc1)C(F)F

30
C12H16O2
H -1.838 0.161 0.970
H -1.186 3.630 3.641
C -0.105 -2.975 -2.635
C 0.331 1.248 1.602
H -0.462 0.766 -1.444
H 1.204 -1.295 0.842
H -0.029 2.307 4.114
C 0.092 -2.366 -1.402
H -1.177 2.809 1.297
C 0.927 -1.252 -1.285
H 1.196 1.859 1.340
C 0.526 -2.479 -3.772
C -0.805 2.129 2.049
H -1.683 0.584 3.387
H 2.044 0.019 0.013
H -2.854 1.899 2.916
O -1.145 -0.421 0.642
H 1.853 -0.979 -4.545
H 0.625 0.584 2.419
C -0.020 0.390 0.393
H -0.409 -2.744 -0.522
C 1.356 -1.370 -3.668
C 1.552 -0.762 -2.432
C 1.123 -0.564 0.038
H 0.372 -2.955 -4.730
H -0.753 -3.837 -2.709
C -0.827 2.629 3.462
O -0.286 1.292 -0.656
H 2.203 0.100 -2.352
C -1.825 1.592 3.026

Structure: OC(O)(Cc1ccccc1)CC1CC1

33
C15H15FO2
C -2.109 -2.682 -0.335
C 2.620 2.195 0.070
C 1.578 0.134 -0.930
C -2.532 -2.672 2.413
H 2.425 -0.377 -0.471
C 2.799 3.574 0.128
H -4.150 -3.390 -0.480
O 0.313 0.211 1.144
C -1.306 -2.281 1.891
H -1.945 -2.690 -1.405
C 0.316 -0.288 -0.172
C 2.159 4.396 -0.791
C -1.076 -2.281 0.513
H 2.299 5.467 -0.751
C 1.800 1.620 -0.902
H -0.520 -1.958 2.558
C -3.346 -3.076 0.168
C 1.340 3.834 -1.765
C 0.236 -1.812 -0.050
O -0.771 0.228 -0.900
H 1.062 -2.139 0.582
H 3.440 4.002 0.887
H 1.482 -0.218 -1.957
H -1.574 -0.059 -0.451
C 1.160 2.457 -1.818
F -4.719 -3.440 2.036
H 0.384 -2.231 -1.045
H 0.412 1.168 1.084
H 0.840 4.468 -2.483
C -3.530 -3.062 1.537
H 3.124 1.555 0.783
H -2.721 -2.677 3.476
H 0.512 2.022 -2.566

Structure: OC(O)(Cc1ccccc1)Cc1ccc(F)cc1

24
C10H10O3S
O -0.723 -1.617 0.517
C -1.760 -1.124 -3.709
H -0.202 0.069 4.710
H -2.537 -1.357 -4.417
C -0.248 0.759 0.287
O -0.400 0.231 2.653
H 1.720 1.985 4.414
C 1.143 1.786 2.241
H 0.283 1.450 -0.364
S -2.037 -1.330 -2.033
C 0.263 -0.498 -2.777
O 1.388 -0.879 -0.109
C -0.447 -0.812 -1.650
H 1.285 -0.153 -2.744
H -0.641 -1.392 1.451
C 0.002 -0.669 -0.221
C 0.173 0.578 3.843
H 1.778 2.474 1.713
C 0.210 0.980 1.681
H -1.317 0.957 0.194
H 1.556 -1.779 -0.403
H -0.113 -0.503 -4.960
C -0.493 -0.683 -3.966
C 1.117 1.527 3.651

Structure: OC(O)(Cc1ccco1)c1cccs1